Conformers of C=CC[N@]1C[C@@H]1c1ccc(F)cc1 (calculated, gas phase, atoms numbered as in the SMILES, hydrogens last, ±0.4 kJ/mol):

conformer,shape,ΔE (kJ/mol)
1,C1-C2-C3-N4 -126°; C2-C3-N4-C5 160°; C5-C6-C7-C8 13°,0.00
2,C1-C2-C3-N4 5°; C2-C3-N4-C5 164°; C5-C6-C7-C8 -154°,0.15
3,C1-C2-C3-N4 124°; C2-C3-N4-C5 -87°; C5-C6-C7-C8 -152°,1.03
4,C1-C2-C3-N4 -1°; C2-C3-N4-C5 -87°; C5-C6-C7-C8 -150°,1.50